Computed tautomers (isolated molecules, 298.15 K, ±2 kJ/mol):

tautomer A: tautomer B; ΔH (A to B) (kJ/mol); ΔG (A to B) (kJ/mol); B at equilibrium (%)
O=C(NC1CCNCC1)c1ccco1: OC(=NC1CCNCC1)c1ccco1; 63.8; 64.3; <1
O=C(NC1CCOC1)c1cnsc1: OC(=NC1CCOC1)c1cnsc1; 42.2; 47.5; <1